# Conformers of NC(=O)[C@@H]1O[C@H]1c1cccs1, computed (isolated molecules, atoms numbered as in the SMILES, hydrogens last, ±0.4 kJ/mol)

conformer: shape | ΔE (kJ/mol)
1: H12-N1-C2-O3 168°; N1-C2-C4-O5 9°; O5-C6-C7-C8 14° | 0.00
2: H12-N1-C2-O3 169°; N1-C2-C4-O5 8°; O5-C6-C7-C8 92° | 2.63
3: H12-N1-C2-O3 -175°; N1-C2-C4-O5 117°; O5-C6-C7-C8 14° | 29.20